Effects of one substituent (calculated, isolated molecules, 298.15 K, machine-learned potential, ±2 kJ/mol)

Addition of methanol to the carbonyl group with CO:

substituent: molecule | product | reaction enthalpy (kJ/mol)
nitro: O=CC(=O)[N+](=O)[O-] | COC(O)C(=O)[N+](=O)[O-] | -82.7
methylsulfonyl: CS(=O)(=O)C(=O)C=O | COC(O)C(=O)S(C)(=O)=O | -77.7
methylthio: CSC(=O)C=O | COC(O)C(=O)SC | -71.9
dimethylamino: CN(C)C(=O)C=O | COC(O)C(=O)N(C)C | -70.7
fluoro: O=CC(=O)F | COC(O)C(=O)F | -70.5
phenoxy: O=CC(=O)Oc1ccccc1 | COC(O)C(=O)Oc1ccccc1 | -70.3
methoxy: COC(=O)C=O | COC(=O)C(O)OC | -69.0
bromo: O=CC(=O)Br | COC(O)C(=O)Br | -68.3
chloro: O=CC(=O)Cl | COC(O)C(=O)Cl | -67.3
acetamido: CC(=O)NC(=O)C=O | COC(O)C(=O)NC(C)=O | -60.9
amino: NC(=O)C=O | COC(O)C(N)=O | -59.9
mercapto: O=CC(=O)S | COC(O)C(=O)S | -56.4

Bond dissociation enthalpy:

substituent: molecule | product | bond dissociation enthalpy (kJ/mol)
vinyl: C=CCSCOC | [CH2]C=C + COC[S] | 255.2
phenyl: COCSCc1ccccc1 | COC[S] + [CH2]c1ccccc1 | 265.4
cyano: COCSCC#N | COC[S] + [CH2]C#N | 274.5
dimethylamino: COCSCN(C)C | COC[S] + [CH2]N(C)C | 281.9
amino: COCSCN | COC[S] + [CH2]N | 284.1
acetamido: COCSCNC(C)=O | COC[S] + [CH2]NC(C)=O | 289.3
methoxycarbonyl: COCSCC(=O)OC | COC[S] + [CH2]C(=O)OC | 290.2
cyclopropyl: COCSCC1CC1 | COC[S] + [CH2]C1CC1 | 302.0
acetoxy: COCSCOC(C)=O | COC[S] + [CH2]OC(C)=O | 303.4
methyl: CCSCOC | [CH2]C + COC[S] | 307.9
aminomethyl: COCSCCN | COC[S] + [CH2]CN | 314.9
methylsulfonyl: COCSCS(C)(=O)=O | COC[S] + [CH2]S(C)(=O)=O | 318.3

Deprotonation enthalpy:

substituent: molecule | product | deprotonation enthalpy (kJ/mol)
cyano: C=CCCC(N)C#N | C=CCCC([NH-])C#N | 1572.9
4-fluorophenyl: C=CCCC(N)c1ccc(F)cc1 | C=CCCC([NH-])c1ccc(F)cc1 | 1599.0
2-thienyl: C=CCCC(N)c1cccs1 | C=CCCC([NH-])c1cccs1 | 1604.3
2-furyl: C=CCCC(N)c1ccco1 | C=CCCC([NH-])c1ccco1 | 1611.6
ethyl: C=CCCC(N)CC | C=CCCC([NH-])CC | 1630.1
H: C=CCCCN | C=CCCC[NH-] | 1648.1